Calculated tautomers (isolated molecules, 298.15 K, ±0.016 to 0.04 eV)

tautomer A                                    tautomer B                                    ΔH (A to B) (eV)  ΔG (A to B) (eV)
CC(O)=CC(C)c1ccccc1                           CC(=O)CC(C)c1ccccc1                           -0.430            -0.443
C=C(O)CC(C)c1ccccc1                           CC(=O)CC(C)c1ccccc1                           -0.501            -0.520
C#Cc1oc(C(=N)O)cc1NC(C)=O                     C#Cc1oc(C(N)=O)cc1NC(C)=O                     -0.501            -0.531
C#Cc1oc(C(=N)O)cc1N=C(C)O                     C#Cc1oc(C(N)=O)cc1NC(C)=O                     -0.983            -1.044
C#Cc1oc(C(N)=O)cc1N=C(C)O                     C#Cc1oc(C(N)=O)cc1NC(C)=O                     -0.415            -0.458
C#Cc1oc(C(=N)O)cc1NC(=C)O                     C#Cc1oc(C(N)=O)cc1NC(C)=O                     -1.556            -1.616
C=CC1(C(=N)O)C2=CC(C(=C)O)C=CC2=NC1OCC        C=CC1(C(N)=O)c2cc(C(C)=O)ccc2NC1OCC           -2.275            -2.277
C=CC1(C(N)=O)c2cc(C(=C)O)ccc2NC1OCC           C=CC1(C(N)=O)c2cc(C(C)=O)ccc2NC1OCC           -0.614            -0.631
C=CC1(C(N)=O)c2cc(=C(C)O)ccc2=NC1OCC          C=CC1(C(N)=O)c2cc(C(C)=O)ccc2NC1OCC           -1.099            -1.092
C=CC1(C(N)=O)C2=CC(C(=C)O)C=CC2=NC1OCC        C=CC1(C(N)=O)c2cc(C(C)=O)ccc2NC1OCC           -1.623            -1.662
N=C1Cc2ccc([N+](=O)[O-])cc2O1                 Nc1cc2ccc([N+](=O)[O-])cc2o1                  -0.130            -0.129
C=Cc1ccc2c(c1)NC(=CC)C=C2                     C=Cc1ccc2ccc(CC)nc2c1                         -0.599            -0.574
COc1cccc(N=C(O)CCO)c1                         COc1cccc(NC(=O)CCO)c1                         -0.474            -0.481
COc1cccc(NC(O)=CCO)c1                         COc1cccc(NC(=O)CCO)c1                         -1.049            -1.050
CC(O)=Nc1nc(C(C)C)c[nH]1                      CC(=O)Nc1nc(C(C)C)c[nH]1                      -0.175            -0.205
CC(=O)Nc1ncc(C(C)C)[nH]1                      CC(=O)Nc1nc(C(C)C)c[nH]1                      -0.041            -0.033
C=C(O)Nc1ncc(C(C)C)[nH]1                      CC(=O)Nc1nc(C(C)C)c[nH]1                      -1.198            -1.189
C=C(O)Nc1nc(C(C)C)c[nH]1                      CC(=O)Nc1nc(C(C)C)c[nH]1                      -1.144            -1.139
CP(C)n1cnc(=N)[nH]1                           CP(C)n1cnc(N)n1                               -1.173            -1.171
O=CC(=CO)Cc1ccco1                             O=CC(C=O)Cc1ccco1                             0.197             0.155
CCCc1cnc[nH]1                                 CCCc1c[nH]cn1                                 -0.028            -0.035
C=CC(C)S(=O)(=O)C1(O)CCCCC1N(N)C=[N+]([O-])O  C=CC(C)S(=O)(=O)C1(O)CCCCC1N(N)C[N+](=O)[O-]  -0.640            -0.642